Computed reaction enthalpies from bond strengths (gas phase, 298.15 K, bond dissociation enthalpies in kcal/mol, machine-learned potential, ±0.5 kcal/mol)

CC(C)CNCN(C)C + bromine (BrBr) -> bromomethane (CBr) + CC(Br)CNCN(C)C
Broken: C-C in CC(C)CNCN(C)C 88.1, Br-Br in bromine (BrBr) 46.0
Formed: C-Br in bromomethane (CBr) 70.2, C-Br in CC(Br)CNCN(C)C 72.9
ΔH = 134.1 - 143.1 = -9.0 kcal/mol